## Conformers (calculated, isolated molecules, atoms numbered as in the SMILES, hydrogens last, ±0.004 eV)

### NC(=O)c1ccc([N+](=O)[O-])c(OC(F)(F)F)c1

conformer: shape, ΔE (eV)
1: H18-N1-C2-O3 -161°; N1-C2-C4-C5 -162°; C6-C7-N8-O9 -37°; C7-C11-O12-C13 116°; C11-O12-C13-F14 -45°, 0.000
2: H18-N1-C2-O3 -8°; N1-C2-C4-C5 -161°; C6-C7-N8-O9 -140°; C7-C11-O12-C13 89°; C11-O12-C13-F14 -176°, 0.003
3: H18-N1-C2-O3 160°; N1-C2-C4-C5 -21°; C6-C7-N8-O9 38°; C7-C11-O12-C13 88°; C11-O12-C13-F14 63°, 0.013
4: H18-N1-C2-O3 -160°; N1-C2-C4-C5 -158°; C6-C7-N8-O9 -43°; C7-C11-O12-C13 179°; C11-O12-C13-F14 -59°, 0.034

### CC(C)(CF)c1cnc2nc([Si](C)(C)C)n([C@@H](Cl)CO)c2n1

1: C1-C2-C4-F5 -60°; C1-C2-C6-C7 -1°; N10-C11-Si12-C13 3°; C11-N16-C17-Cl18 93°; N16-C17-C19-O20 -78°; hydrogen bond O20-H···N22 1.84 Å, 0.000
2: C1-C2-C4-F5 175°; C1-C2-C6-C7 -174°; N10-C11-Si12-C13 78°; C11-N16-C17-Cl18 68°; N16-C17-C19-O20 57°; hydrogen bond O20-H···N22 2.03 Å, 0.026
3: C1-C2-C4-F5 60°; C1-C2-C6-C7 -3°; N10-C11-Si12-C13 119°; C11-N16-C17-Cl18 103°; N16-C17-C19-O20 171°, 0.040
4: C1-C2-C4-F5 -180°; C1-C2-C6-C7 58°; N10-C11-Si12-C13 -2°; C11-N16-C17-Cl18 99°; N16-C17-C19-O20 171°, 0.095
5: C1-C2-C4-F5 -61°; C1-C2-C6-C7 -1°; N10-C11-Si12-C13 151°; C11-N16-C17-Cl18 -58°; N16-C17-C19-O20 175°, 0.125

### CC(=O)Oc1ccnc(S)n1

1: C1-C2-O4-C5 -178°; C2-O4-C5-C6 45°; N8-C9-S10-H17 -1°, 0.000
2: C1-C2-O4-C5 -179°; C2-O4-C5-C6 41°; N8-C9-S10-H17 180°, 0.003
3: C1-C2-O4-C5 -171°; C2-O4-C5-C6 -110°; N8-C9-S10-H17 180°, 0.013
4: C1-C2-O4-C5 -37°; C2-O4-C5-C6 156°; N8-C9-S10-H17 -1°, 0.097
5: C1-C2-O4-C5 -36°; C2-O4-C5-C6 152°; N8-C9-S10-H17 178°, 0.113

### CP(C)[C@@H]1[C@@H](Cc2ccncc2)[C@@H]2NCO[C@@H]21

1: C1-P2-C4-C5 -90°; C4-C5-C6-C7 -69°; C5-C6-C7-C8 -70°, 0.000
2: C1-P2-C4-C5 -82°; C4-C5-C6-C7 172°; C5-C6-C7-C8 73°, 0.060
3: C1-P2-C4-C5 -86°; C4-C5-C6-C7 52°; C5-C6-C7-C8 -90°, 0.063
4: C1-P2-C4-C5 -82°; C4-C5-C6-C7 -71°; C5-C6-C7-C8 102°, 0.076

### CP(C)[C@@H]1[C@@H](Cc2ccncc2)[C@H]2NCO[C@H]21

1: C1-P2-C4-C5 -89°; C4-C5-C6-C7 -69°; C5-C6-C7-C8 113°, 0.000
2: C1-P2-C4-C5 66°; C4-C5-C6-C7 -179°; C5-C6-C7-C8 104°, 0.001
3: C1-P2-C4-C5 -78°; C4-C5-C6-C7 -70°; C5-C6-C7-C8 -76°, 0.026
4: C1-P2-C4-C5 166°; C4-C5-C6-C7 45°; C5-C6-C7-C8 104°, 0.051
5: C1-P2-C4-C5 -79°; C4-C5-C6-C7 170°; C5-C6-C7-C8 71°, 0.056

### NC(=O)c1ccoc1[P@@](CCl)CCCO

1: H16-N1-C2-O3 172°; N1-C2-C4-C5 -7°; O7-C8-P9-C10 15°; C8-P9-C10-Cl11 60°; C8-P9-C12-C13 162°; hydrogen bond O15-H···O3 1.93 Å, 0.000
2: H16-N1-C2-O3 163°; N1-C2-C4-C5 -17°; O7-C8-P9-C10 -103°; C8-P9-C10-Cl11 52°; C8-P9-C12-C13 95°, 0.055
3: H16-N1-C2-O3 9°; N1-C2-C4-C5 -14°; O7-C8-P9-C10 -106°; C8-P9-C10-Cl11 50°; C8-P9-C12-C13 80°, 0.089
4: H16-N1-C2-O3 9°; N1-C2-C4-C5 -15°; O7-C8-P9-C10 -106°; C8-P9-C10-Cl11 50°; C8-P9-C12-C13 80°, 0.105
5: H16-N1-C2-O3 162°; N1-C2-C4-C5 -19°; O7-C8-P9-C10 -101°; C8-P9-C10-Cl11 176°; C8-P9-C12-C13 97°, 0.111